Calculated geometry (gas phase, Å, at the energy minimum)

38
C11H15Cl2FN2O5S2
H 4.2549 -1.5946 0.4366
H -0.7856 0.5376 -1.8536
H 0.8213 0.9840 2.3848
C 0.9350 0.1850 1.6673
H 0.9784 2.0905 -1.1133
C -4.1868 2.6063 -0.1220
C -0.0128 2.4719 -1.3551
O 2.5849 -2.8373 0.4672
H -3.2769 0.0951 -0.4397
H -4.7429 3.5339 -0.2403
H 3.1978 -4.9503 2.1843
H -2.4856 2.2042 -2.4733
C 0.1444 0.0626 0.5629
C -3.4895 0.7032 -1.3158
C -2.4376 1.7938 -1.4617
H -4.2388 2.2654 0.9114
N 4.1928 -4.8746 2.0317
H -0.6031 3.6368 -2.8010
H 4.4070 -3.1822 -0.3834
C 3.9791 -2.6488 0.4638
C -4.7304 1.5396 -1.0577
Cl -3.5976 -0.3536 -2.7158
Cl -6.0831 0.6439 -0.3790
H 4.5522 -5.4797 1.3089
H 2.6167 -0.9566 2.5930
O 6.1250 -3.3918 1.6814
N -0.9776 0.8161 0.2036
C 1.8261 -1.7351 0.7555
O 4.1816 -2.6575 3.0676
H -0.2417 3.2862 -0.6628
C 1.9039 -0.8602 1.7894
O -2.8249 2.7947 -0.5074
F -5.1409 2.1261 -2.2202
S 0.5742 -1.3337 -0.3767
O 0.0309 2.9267 -2.6957
S 4.7257 -3.3414 1.9424
C -1.0249 1.3445 -1.1565
H -1.1510 1.5492 0.8792
SMILES: NS(=O)(=O)COc1ccc(N[C@H](CO)[C@@H]2OC[C@](F)(Cl)[C@H]2Cl)s1

22
C6H7F3N2O3S
F 1.6091 -2.4993 -0.8667
H -2.1782 0.7396 -0.1836
H -1.1714 -0.6534 1.7128
C -0.2781 -0.2500 -0.5507
F 1.7491 -1.9393 -2.9401
H 1.7972 1.6537 3.0937
C -0.6682 -0.7950 -2.6964
O 0.5026 -0.2123 0.5593
H 1.5107 2.2175 1.5169
O -1.1397 2.1733 1.5738
H -2.6689 0.0350 -2.7689
F 2.5105 -0.6329 -1.4072
C 1.5292 -1.4770 -1.7171
N 0.2675 -0.8487 -1.6681
H -0.4384 -1.1991 -3.6630
N 1.1455 2.0694 2.4460
C -0.1677 -0.2353 1.7942
O -0.6945 1.2290 3.8439
C -1.5342 0.1876 -0.8434
S -0.3412 1.4163 2.4773
H 0.4335 -0.8089 2.4957
C -1.7745 -0.1702 -2.2087
SMILES: NS(=O)(=O)COc1cccn1C(F)(F)F

17
C4H6N2O4S
C -2.9543 -0.0073 -0.7030
N -0.9400 0.7683 -0.1849
H -2.7048 -1.9974 0.1865
H 2.3742 2.0423 -0.2524
H 0.9417 1.5235 -0.9915
O -2.1548 1.0661 -0.8014
H 0.8596 0.5780 1.6414
N 1.9235 1.3376 -0.8177
O 3.4821 -0.1594 0.3206
H -3.9290 0.0972 -1.1450
O 1.7434 -1.0923 -1.2172
C -1.0699 -0.4585 0.2506
C -2.3401 -1.0165 -0.0500
S 2.1660 -0.1588 -0.2317
H 1.6424 -1.0183 1.8810
C 1.0712 -0.3957 1.1999
O -0.1111 -1.1089 0.9147
SMILES: NS(=O)(=O)COc1ccon1